Bond lengths and angles of O=S(=O)(Nc1nc(C(F)F)nnc1S)[C@@H]1CCNN1 (calculated, isolated molecules, atoms numbered as in the SMILES, hydrogens last):

bond: length (Å)
O1=S2: 1.426
S2=O3: 1.425
S2-N4: 1.675
N4-C5: 1.413
C5:N6: 1.310
N6:C7: 1.341
C7-C8: 1.503
C8-F9: 1.357
C8-F10: 1.352
C7:N11: 1.317
N11:N12: 1.335
N12:C13: 1.328
C13-S14: 1.740
S2-C15: 1.794
C15-C16: 1.539
C16-C17: 1.537
C17-N18: 1.464
N18-N19: 1.430
C13:C5: 1.421
N19-C15: 1.464
N4-H20: 1.020
C8-H21: 1.087
S14-H22: 1.336
C15-H23: 1.088
C16-H24: 1.086
C16-H25: 1.088
C17-H26: 1.087
C17-H27: 1.090
N18-H28: 1.014
N19-H29: 1.012

angle: value (degrees)
O1-S2-O3: 121.6
O1-S2-N4: 107.0
O1-S2-C15: 110.0
O3-S2-N4: 105.9
O3-S2-C15: 107.9
N4-S2-C15: 102.7
S2-N4-C5: 116.0
N4-C5-N6: 118.0
N4-C5-C13: 121.7
N6-C5-C13: 120.2
C5-N6-C7: 115.6
N6-C7-C8: 117.1
N6-C7-N11: 126.6
C8-C7-N11: 116.3